Distorted molecules, computed positions (Å) and forces (kJ/mol/Å, ±0.9). Atoms in the order of the SMILES, hydrogens last

C=C[C@H](OC/C=C\C(=O)OC)C(C)=O

Energy above the relaxed shape: 50.9 kJ/mol

{"atoms": ["C", "C", "C", "O", "C", "C", "C", "C", "O", "O", "C", "C", "C", "O", "H", "H", "H", "H", "H", "H", "H", "H", "H", "H", "H", "H", "H", "H"],
 "positions": [[1.495, 2.676, 2.88], [0.86, 1.489, 2.942], [0.214, 0.746, 1.834], [0.472, 1.412, 0.644], [0.234, 0.621, -0.508], [1.415, -0.336, -0.733], [1.432, -1.324, -1.623], [0.285, -1.721, -2.417], [-0.736, -1.11, -2.547], [0.509, -2.856, -3.092], [-0.519, -3.266, -3.897], [-1.264, 0.574, 2.143], [-2.165, 1.654, 1.675], [-1.635, -0.367, 2.831], [1.887, 3.158, 3.689], [1.592, 3.106, 1.899], [0.78, 1.011, 3.954], [0.656, -0.288, 1.797], [-0.754, 0.033, -0.426], [0.082, 1.281, -1.369], [2.259, -0.094, -0.177], [2.314, -1.916, -1.674], [-0.17, -4.221, -4.401], [-1.445, -3.469, -3.355], [-0.674, -2.506, -4.712], [-2.271, 1.574, 0.608], [-3.144, 1.562, 2.169], [-1.735, 2.662, 1.847]],
 "forces": [[-148.9, -203.8, -261.2], [47.5, 45.3, 234.1], [98.3, -125.0, -15.1], [-22.0, 50.5, -86.0], [-88.3, -129.1, 8.2], [-245.3, 83.0, -92.5], [37.7, -9.0, 75.1], [24.5, -23.4, -68.7], [-94.4, 72.3, 21.6], [160.1, 5.8, 135.3], [-83.1, -115.4, -277.4], [-20.5, -56.9, 103.8], [-50.1, 81.9, 42.1], [28.7, 62.9, -62.7], [89.6, 93.0, 194.4], [10.2, 37.6, -9.0], [-10.8, 29.3, -104.9], [-35.9, 61.2, 12.9], [136.5, 70.9, -1.2], [24.3, -3.1, 27.0], [139.9, 22.7, 87.8], [45.6, -46.4, -29.8], [-42.0, 108.2, 68.1], [13.3, 22.7, -7.4], [-22.5, -68.9, 78.7], [-20.4, -5.0, -51.3], [40.8, 2.7, -27.2], [-12.5, -64.1, 5.3]]}

Bond to hydrogen, length, relaxed length, force on H away from its neighbour:
C1–H15 1.020 1.080 232.6
C1–H16 1.075 1.079 24.2
C2–H17 1.122 1.084 -106.3
C3–H18 1.125 1.095 -70.8
C5–H19 1.153 1.094 -153.3
C5–H20 1.095 1.089 -26.5
C6–H21 1.039 1.084 165.9
C7–H22 1.063 1.079 65.1
C11–H23 1.135 1.083 -134.2
C11–H24 1.092 1.087 -19.2
C11–H25 1.125 1.087 -100.5
C13–H26 1.075 1.091 53.3
C13–H27 1.100 1.086 -48.7
C13–H28 1.109 1.089 -62.3

C[Si](C)(C)[C@H]1CC[C@H]1N

Energy above the relaxed shape: 440.5 kJ/mol

{"atoms": ["C", "Si", "C", "C", "C", "C", "C", "C", "N", "H", "H", "H", "H", "H", "H", "H", "H", "H", "H", "H", "H", "H", "H", "H", "H", "H"],
 "positions": [[1.732, 0.258, 1.7], [0.85, 0.422, 0.027], [1.455, 2.367, -0.631], [1.492, -0.727, -1.014], [-0.922, 0.444, 0.23], [-1.716, 0.458, -1.115], [-1.947, -1.015, -0.972], [-1.753, -0.758, 0.513], [-0.977, -1.789, 1.244], [1.342, 1.123, 2.454], [2.962, 0.396, 1.652], [1.512, -0.652, 2.135], [1.055, 2.936, -0.075], [2.514, 2.313, -0.832], [0.957, 2.449, -1.568], [0.949, -0.778, -1.994], [1.449, -1.789, -0.673], [2.694, -0.937, -1.199], [-1.092, 1.331, 0.835], [-1.147, 0.726, -2.056], [-2.618, 1.098, -1.013], [-1.291, -1.567, -1.459], [-2.979, -1.352, -1.116], [-2.666, -0.551, 1.015], [-0.734, -1.46, 2.366], [-1.405, -2.624, 1.252]],
 "forces": [[194.4, 404.9, 49.5], [219.7, 514.2, 296.1], [322.4, -1042.3, -650.9], [411.5, -585.3, -436.0], [-161.4, 164.0, -70.4], [73.5, 203.8, -189.1], [-481.8, 184.1, 258.7], [235.0, -255.6, 167.3], [272.8, 462.4, 334.4], [90.9, -186.1, -159.8], [-313.2, -34.7, -2.3], [-25.6, -191.5, 101.9], [-419.4, 779.3, 754.6], [20.0, 41.8, 52.9], [-32.2, 15.8, -103.9], [76.4, 17.3, 46.0], [-102.2, 56.3, 38.0], [-262.0, 174.0, 10.7], [-22.9, 13.4, 28.0], [-66.7, 12.7, 93.4], [48.6, -52.8, -29.5], [300.1, -253.6, -171.1], [27.1, -12.4, -63.4], [-93.0, 43.4, 13.2], [-119.1, -124.5, -406.9], [-193.1, -348.5, 38.5]]}

Bond to hydrogen, length, relaxed length, force on H away from its neighbour:
C1–H10 1.212 1.092 -261.5
C1–H11 1.239 1.091 -314.8
C1–H12 1.032 1.089 217.2
C3–H13 0.890 1.091 1157.6
C3–H14 1.079 1.092 7.7
C3–H15 1.064 1.092 107.8
C4–H16 1.122 1.092 -78.0
C4–H17 1.116 1.091 -38.0
C4–H18 1.234 1.092 -286.4
C5–H19 1.087 1.094 30.1
C6–H20 1.132 1.089 -108.2
C6–H21 1.111 1.089 -72.6
C7–H22 0.986 1.088 426.1
C7–H23 1.095 1.088 -13.4
C8–H24 1.062 1.096 94.6
N9–H25 1.194 1.013 -440.8
N9–H26 0.938 1.013 398.5